## Dissociation curves of C[C@@H](C#N)CN and CC(N)=O (acetamide), N···H, computed (isolated molecules, molecules kept rigid in the shapes that they have in contact, zero with the same shapes far apart, ±0.004 eV)

distance (Å)	interaction energy (eV)
1.68	-0.241
1.88	-0.427
2.08	-0.470
2.28	-0.446
2.48	-0.396
2.78	-0.311
3.08	-0.236
3.58	-0.148
4.08	-0.094
5.08	-0.043
6.08	-0.023
8.08	-0.010